Bonds broken and formed, calculated (isolated molecules, 298.15 K, bond dissociation enthalpies in kcal/mol, machine-learned potential, ±0.6 kcal/mol):

O=C(CC(F)(F)F)Nc1cccc(F)c1 + hydrogen ([H][H]) -> O=CNc1cccc(F)c1 + CC(F)(F)F: ΔH -8.5 kcal/mol
  broken: C-C in O=C(CC(F)(F)F)Nc1cccc(F)c1 87.6, H-H in hydrogen ([H][H]) 104.1
  formed: C-H in O=CNc1cccc(F)c1 94.1, C-H in CC(F)(F)F 106.1